# Calculated bonds broken and formed (gas phase, 298.15 K, bond dissociation enthalpies in kJ/mol, from a machine-learned potential, ±2 kJ/mol)

CC(=O)c1cc(C(C)C)[nH]n1 + [H][H] (hydrogen) -> C (methane) + CCc1cc(C(C)=O)n[nH]1: ΔH -47 kJ/mol
  broken: C-C in CC(=O)c1cc(C(C)C)[nH]n1 322, H-H in [H][H] (hydrogen) 435
  formed: C-H in C (methane) 438, C-H in CCc1cc(C(C)=O)n[nH]1 366

COc1cccc(C(=O)NC[N+](=O)[O-])c1 + OO (hydrogen peroxide) -> COO (methyl hydroperoxide) + O=C(NC[N+](=O)[O-])c1cccc(O)c1: ΔH -13 kJ/mol
  broken: O-C in COc1cccc(C(=O)NC[N+](=O)[O-])c1 431, O-O in OO (hydrogen peroxide) 210
  formed: O-O in COO (methyl hydroperoxide) 184, C-O in O=C(NC[N+](=O)[O-])c1cccc(O)c1 470

C1CC2NCCC2N1 + Cl (hydrogen chloride) -> ClC12CCNC1CCN2 + [H][H] (hydrogen): ΔH 35 kJ/mol
  broken: C-H in C1CC2NCCC2N1 388, Cl-H in Cl (hydrogen chloride) 431
  formed: C-Cl in ClC12CCNC1CCN2 349, H-H in [H][H] (hydrogen) 435